Geometry (computed, isolated molecules, Å, at the energy minimum)

CN(C)[C@H]1C[N@@]1S(C)(=O)=O, C5H12N2O2S

22
C5H12N2O2S
H -0.108 1.918 -1.307
C 0.739 -0.979 1.170
H -1.333 2.756 -0.354
H 1.346 -2.272 -2.581
O -1.444 -1.736 -0.555
N 0.932 -0.779 -0.276
H 1.601 -1.376 1.686
N -0.455 1.124 0.593
C 0.466 -2.620 -2.051
H -0.091 2.241 2.374
H 0.727 -3.347 -1.287
H -0.935 0.691 2.585
S -0.316 -1.242 -1.284
C -0.827 1.554 1.933
C -0.364 2.264 -0.310
H 1.682 0.962 0.681
C 0.758 0.387 0.613
H -0.265 -3.038 -2.738
H -1.784 2.069 1.881
H 0.384 2.995 0.030
O -0.480 -0.215 -2.263
H -0.233 -1.356 1.459

Rotational constants (GHz): 2.168, 0.887, 0.790

CN(C)[N@]1C[C@@H]1B(O)O, C4H11BN2O2

20
C4H11BN2O2
O -1.601 0.952 1.104
H -2.794 -0.287 2.797
H -0.930 1.161 0.422
H 0.424 0.683 -2.469
C -0.673 -1.355 0.457
N 0.623 0.549 -0.393
N 0.451 -0.897 -0.411
H 1.822 1.885 0.662
H 1.225 0.514 1.607
H 1.342 1.990 -1.707
C 1.620 0.816 0.640
O -2.271 -0.947 2.337
C 1.154 0.918 -1.699
C -0.812 -1.273 -1.029
H 2.546 0.267 0.445
H 2.084 0.381 -1.914
H -1.421 -0.466 -1.416
H -0.777 -2.172 -1.626
H -0.471 -2.338 0.860
B -1.540 -0.382 1.333

Rotational constants (GHz): 2.805, 1.158, 1.001

CN(C)[N@]1C[C@H]1C(=O)O, C5H10N2O2

19
C5H10N2O2
H -1.556 0.672 -1.937
H -2.037 1.085 0.400
H 1.174 1.904 0.406
H -2.319 -0.933 -1.802
H 1.273 -1.586 -0.957
H 2.266 -0.038 -1.102
H 0.810 -1.164 1.401
N 0.314 0.212 -0.224
O 2.646 0.429 2.539
N -0.906 -0.557 -0.332
C 1.478 -0.585 -0.605
C -1.386 -0.384 -1.695
H -1.462 -0.072 1.622
C 1.964 0.695 1.590
H -2.785 -0.525 0.543
C 1.185 -0.330 0.828
O 1.849 1.942 1.107
H -0.658 -0.794 -2.392
C -1.850 0.026 0.611

Rotational constants (GHz): 3.471, 0.968, 0.908

CN(C)[N@]1C[C@@H]1C(F)F, C5H10F2N2

19
C5H10F2N2
H -0.076 -2.055 -0.090
H -1.575 -2.035 0.972
H 1.141 0.244 2.433
H 1.787 2.014 0.110
C 1.506 -0.195 1.496
F -1.509 -1.110 -2.768
C -0.870 -0.259 -1.919
C 0.757 1.707 0.278
H 2.541 0.100 1.337
N 0.720 0.250 0.354
H -2.483 -0.128 -0.481
H 0.199 -0.443 -1.970
C -0.919 -1.501 0.303
H 1.461 -1.279 1.574
N -0.658 -0.103 0.657
H 0.386 2.165 1.202
C -1.444 -0.419 -0.551
F -1.114 1.000 -2.381
H 0.148 2.047 -0.556

Rotational constants (GHz): 2.766, 1.128, 0.914